**Conformers, computed (isolated molecules, atoms numbered as in the SMILES, hydrogens last, ±0.4 kJ/mol)**

**ClC[C@@H]1C[C@H]1c1cccs1**

conformer: shape, ΔE (kJ/mol)
1: Cl1-C2-C3-C4 149°; C4-C5-C6-C7 -31°, 0.00
2: Cl1-C2-C3-C4 151°; C4-C5-C6-C7 126°, 0.21
3: Cl1-C2-C3-C4 -80°; C4-C5-C6-C7 -28°, 0.92
4: Cl1-C2-C3-C4 -82°; C4-C5-C6-C7 104°, 1.92
5: Cl1-C2-C3-C4 36°; C4-C5-C6-C7 -26°, 3.54

**ClC[C@@H]1C[C@@H]1c1ccncc1**

1: Cl1-C2-C3-C4 159°; C4-C5-C6-C7 27°, 0.00
2: Cl1-C2-C3-C4 -81°; C4-C5-C6-C7 -163°, 1.90
3: Cl1-C2-C3-C4 14°; C4-C5-C6-C7 35°, 12.51

**ClC[C@@H]1C[C@H]1c1ccncc1**

1: Cl1-C2-C3-C4 -83°; C4-C5-C6-C7 31°, 0.00
2: Cl1-C2-C3-C4 149°; C4-C5-C6-C7 131°, 3.16
3: Cl1-C2-C3-C4 -82°; C4-C5-C6-C7 -54°, 6.41
4: Cl1-C2-C3-C4 36°; C4-C5-C6-C7 129°, 8.58

**Clc1ccc(C2CC2)cc1 ((4-chlorophenyl)cyclopropane)**

1: C4-C5-C6-C7 35°, 0.00
2: C4-C5-C6-C7 127°, 3.69